# Vibrations (computed, isolated molecules, harmonic)

## C#CC/C=C/C=C/Oc1ccccc1, C13H12O

Vibrational wavenumbers, cm⁻¹: 31, 35, 41, 94, 110, 152, 182, 242, 266, 280, 322, 349, 369, 420, 451, 498, 547, 599, 624, 644, 654, 684, 704, 769, 777, 836, 839, 867, 888, 911, 940, 963, 981, 999, 1007, 1017, 1043, 1046, 1098, 1148, 1171, 1174, 1189, 1238, 1247, 1274, 1312, 1329, 1333, 1349, 1355, 1378, 1474, 1492, 1530, 1640, 1646, 1681, 1724, 2178, 3029, 3058, 3152, 3157, 3164, 3178, 3185, 3193, 3204, 3209, 3215, 3462
Zero-point energy: 546 kJ/mol
Entropy at 298.15 K (vibrations below 60 cm^-1 counted as 60): 483.2 J/(mol K)
Rotational constants (GHz): 2.001, 0.218, 0.202

## C#CC/C=C/C=C\Oc1ccccc1, C13H12O

Vibrational wavenumbers, cm⁻¹: 24, 33, 39, 80, 122, 155, 182, 221, 256, 284, 322, 375, 420, 434, 483, 509, 557, 622, 644, 650, 660, 696, 704, 761, 768, 823, 840, 852, 898, 911, 937, 964, 981, 999, 1009, 1016, 1040, 1052, 1055, 1099, 1164, 1172, 1188, 1238, 1243, 1274, 1298, 1325, 1331, 1354, 1362, 1434, 1473, 1492, 1530, 1639, 1646, 1674, 1720, 2180, 3028, 3057, 3148, 3173, 3184, 3186, 3193, 3196, 3205, 3210, 3215, 3464
Zero-point energy: 547 kJ/mol
Entropy at 298.15 K (vibrations below 60 cm^-1 counted as 60): 481.7 J/(mol K)
Rotational constants (GHz): 1.489, 0.273, 0.244

## C#CC/C=C\C=C\Oc1ccccc1, C13H12O

Vibrational wavenumbers, cm⁻¹: 16, 29, 40, 77, 116, 138, 172, 236, 255, 308, 318, 365, 420, 423, 483, 522, 541, 596, 624, 643, 644, 654, 704, 743, 770, 834, 839, 862, 912, 925, 944, 960, 982, 998, 1000, 1017, 1018, 1044, 1098, 1144, 1158, 1172, 1189, 1232, 1270, 1279, 1285, 1322, 1329, 1346, 1355, 1447, 1472, 1492, 1530, 1640, 1644, 1668, 1718, 2176, 3034, 3102, 3149, 3162, 3180, 3186, 3193, 3194, 3204, 3210, 3215, 3465
Zero-point energy: 547 kJ/mol
Entropy at 298.15 K (vibrations below 60 cm^-1 counted as 60): 483.8 J/(mol K)
Rotational constants (GHz): 2.450, 0.200, 0.196

## CO[C@@H](NN)[Si](C)(C)COc1nnn[nH]1, C6H16N6O2Si

Vibrational wavenumbers, cm⁻¹: 34, 36, 54, 57, 81, 102, 116, 136, 144, 151, 169, 182, 198, 199, 216, 237, 262, 291, 305, 346, 378, 414, 509, 526, 533, 622, 665, 698, 717, 721, 740, 752, 774, 785, 808, 819, 854, 878, 942, 971, 983, 1021, 1045, 1075, 1082, 1102, 1137, 1188, 1199, 1212, 1268, 1277, 1286, 1287, 1291, 1311, 1315, 1374, 1397, 1458, 1464, 1465, 1470, 1475, 1478, 1485, 1498, 1520, 1530, 1648, 1663, 3022, 3026, 3032, 3064, 3074, 3094, 3109, 3112, 3118, 3121, 3129, 3130, 3458, 3474, 3579, 3683
Zero-point energy: 656 kJ/mol
Entropy at 298.15 K (vibrations below 60 cm^-1 counted as 60): 578.3 J/(mol K)
Rotational constants (GHz): 0.777, 0.369, 0.311

## C=C(C)[C@@H]1CCC=C1c1ccc([N+](=O)[O-])cc1, C14H15NO2

Vibrational wavenumbers, cm⁻¹: 36, 46, 60, 73, 84, 106, 132, 171, 210, 247, 250, 278, 303, 346, 397, 419, 469, 487, 496, 533, 546, 585, 638, 642, 705, 717, 731, 768, 798, 833, 848, 862, 866, 880, 902, 916, 946, 953, 986, 996, 1001, 1016, 1033, 1052, 1057, 1065, 1086, 1123, 1134, 1172, 1202, 1226, 1266, 1290, 1301, 1314, 1319, 1328, 1342, 1344, 1363, 1384, 1417, 1439, 1453, 1483, 1492, 1498, 1507, 1535, 1579, 1643, 1648, 1671, 1700, 3005, 3026, 3033, 3062, 3082, 3093, 3119, 3129, 3138, 3189, 3197, 3208, 3227, 3234, 3235
Zero-point energy: 686 kJ/mol
Entropy at 298.15 K (vibrations below 60 cm^-1 counted as 60): 523.8 J/(mol K)
Rotational constants (GHz): 1.007, 0.248, 0.218

## C1CC[C@@]23CCC[C@@H]2CN[C@H]3C1, C11H19N

Vibrational wavenumbers, cm⁻¹: 93, 135, 203, 220, 251, 277, 321, 377, 386, 420, 478, 535, 550, 599, 607, 669, 735, 793, 822, 848, 867, 890, 911, 922, 933, 937, 976, 988, 992, 1024, 1049, 1060, 1066, 1080, 1089, 1107, 1121, 1155, 1175, 1185, 1208, 1218, 1228, 1262, 1275, 1284, 1298, 1304, 1319, 1335, 1345, 1356, 1363, 1371, 1380, 1384, 1392, 1402, 1409, 1442, 1481, 1486, 1491, 1495, 1496, 1505, 1511, 1520, 2912, 2944, 3016, 3018, 3021, 3028, 3035, 3040, 3044, 3059, 3065, 3069, 3075, 3079, 3086, 3086, 3093, 3102, 3517
Zero-point energy: 758 kJ/mol
Entropy at 298.15 K (vibrations below 60 cm^-1 counted as 60): 400.8 J/(mol K)
Rotational constants (GHz): 1.566, 0.857, 0.724